Effects of one substituent (computed, isolated molecules, 298.15 K, ±2 kJ/mol)

Bond dissociation enthalpy

{"substituent": "phenyl", "molecule": "CP(C)C(O)(O)Cc1ccccc1", "product": "CP(C)[C](O)O + [CH2]c1ccccc1", "bond_dissociation_enthalpy_kj_per_mol": 306}
{"substituent": "trifluoromethyl", "molecule": "CP(C)C(O)(O)CC(F)(F)F", "product": "CP(C)[C](O)O + [CH2]C(F)(F)F", "bond_dissociation_enthalpy_kj_per_mol": 351}
{"substituent": "hydroxy", "molecule": "CP(C)C(O)(O)CO", "product": "CP(C)[C](O)O + [CH2]O", "bond_dissociation_enthalpy_kj_per_mol": 349}
{"substituent": "hydroxymethyl", "molecule": "CP(C)C(O)(O)CCO", "product": "CP(C)[C](O)O + [CH2]CO", "bond_dissociation_enthalpy_kj_per_mol": 361}
{"substituent": "cyano", "molecule": "CP(C)C(O)(O)CC#N", "product": "CP(C)[C](O)O + [CH2]C#N", "bond_dissociation_enthalpy_kj_per_mol": 322}
{"substituent": "methoxy", "molecule": "COCC(O)(O)P(C)C", "product": "[CH2]OC + CP(C)[C](O)O", "bond_dissociation_enthalpy_kj_per_mol": 338}
{"substituent": "H", "molecule": "CP(C)C(C)(O)O", "product": "CP(C)[C](O)O + [CH3]", "bond_dissociation_enthalpy_kj_per_mol": 353}
{"substituent": "4-aminophenyl", "molecule": "CP(C)C(O)(O)Cc1ccc(N)cc1", "product": "CP(C)[C](O)O + [CH2]c1ccc(N)cc1", "bond_dissociation_enthalpy_kj_per_mol": 303}
{"substituent": "nitro", "molecule": "CP(C)C(O)(O)C[N+](=O)[O-]", "product": "CP(C)[C](O)O + [CH2][N+](=O)[O-]", "bond_dissociation_enthalpy_kj_per_mol": 353}

Oxidation of the C(=O)-H group with hydrogen peroxide with OO

{"substituent": "dimethylamino", "molecule": "CN(C)CC(O)CC=O", "product": "CN(C)CC(O)CC(=O)O + O", "reaction_enthalpy_kj_per_mol": -372}
{"substituent": "fluoro", "molecule": "O=CCC(O)CF", "product": "O=C(O)CC(O)CF + O", "reaction_enthalpy_kj_per_mol": -372}
{"substituent": "methylsulfonyl", "molecule": "CS(=O)(=O)CC(O)CC=O", "product": "CS(=O)(=O)CC(O)CC(=O)O + O", "reaction_enthalpy_kj_per_mol": -371}
{"substituent": "ethynyl", "molecule": "C#CCC(O)CC=O", "product": "C#CCC(O)CC(=O)O + O", "reaction_enthalpy_kj_per_mol": -372}
{"substituent": "benzyl", "molecule": "O=CCC(O)CCc1ccccc1", "product": "O=C(O)CC(O)CCc1ccccc1 + O", "reaction_enthalpy_kj_per_mol": -373}
{"substituent": "acetamido", "molecule": "CC(=O)NCC(O)CC=O", "product": "CC(=O)NCC(O)CC(=O)O + O", "reaction_enthalpy_kj_per_mol": -375}
{"substituent": "H", "molecule": "CC(O)CC=O", "product": "CC(O)CC(=O)O + O", "reaction_enthalpy_kj_per_mol": -373}